**Reaction thermochemistry, computed (isolated molecules, 298.15 K, machine-learned potential, ±0.5 kcal/mol)**

reaction: type; reaction enthalpy (kcal/mol)
COCOCCCO + methane, C ⇌ ethanol, CCO + CCOCOC: exchange of groups with methane; 4.0
COCOCCCO + chlorine, ClCl ⇌ COCOCCC(O)Cl + hydrogen chloride, Cl: chlorination of a saturated carbon; -36.1
COCOCCO + methane, C ⇌ ethanol, CCO + COCOC: exchange of groups with methane; 7.1
COCOCCO ⇌ COCOCC=O + hydrogen, [H][H]: loss of hydrogen from the alcohol; 21.3
COCOCCl + chlorine, ClCl ⇌ COC(Cl)OCCl + hydrogen chloride, Cl: chlorination of a saturated carbon; -32.1
COCOCCl + water, O ⇌ COCOCO + hydrogen chloride, Cl: exchange of chlorine for hydroxyl; 0.7
COCOCN(C)C + chlorine, ClCl ⇌ CN(C)COCOCCl + hydrogen chloride, Cl: chlorination of a saturated carbon; -31.7
COCOCN(C)C + chlorine, ClCl ⇌ COC(Cl)OCN(C)C + hydrogen chloride, Cl: chlorination of a saturated carbon; -34.5